# Bonds broken and formed (computed, isolated molecules, 298.15 K, bond dissociation enthalpies in kcal/mol, from a machine-learned potential, ±0.6 kcal/mol)

CP(C)(=O)c1cccc(-c2ccc(F)cc2)c1 + ClCl -> Cl + CP(C)(=O)c1cc(-c2ccc(F)cc2)ccc1Cl
Broken: H-C in CP(C)(=O)c1cccc(-c2ccc(F)cc2)c1 111.9, Cl-Cl in ClCl 57.8
Formed: H-Cl in Cl 103.0, C-Cl in CP(C)(=O)c1cc(-c2ccc(F)cc2)ccc1Cl 95.5
ΔH = 169.7 - 198.5 = -28.8 kcal/mol

FC(F)(F)C1CCN(C(F)(F)F)CC1 + [H][H] -> FC(F)F + FC(F)(F)N1CCCCC1
Broken: C-C in FC(F)(F)C1CCN(C(F)(F)F)CC1 100.4, H-H in [H][H] 104.1
Formed: C-H in FC(F)F 106.6, C-H in FC(F)(F)N1CCCCC1 99.5
ΔH = 204.5 - 206.1 = -1.6 kcal/mol

CSc1cc(C2CC2)ccn1 + ClCl -> Cl + CSc1cc(C2CC2)cc(Cl)n1
Broken: H-C in CSc1cc(C2CC2)ccn1 107.7, Cl-Cl in ClCl 57.8
Formed: H-Cl in Cl 103.0, C-Cl in CSc1cc(C2CC2)cc(Cl)n1 93.7
ΔH = 165.5 - 196.7 = -31.2 kcal/mol